**Vibrations, computed (isolated molecules, harmonic)**

C#CCc1nccc(Br)n1, C7H5BrN2:

Frequencies (harmonic, cm-1): 16, 82, 155, 195, 211, 306, 316, 386, 400, 451, 579, 647, 658, 672, 701, 807, 843, 894, 942, 967, 1004, 1006, 1113, 1172, 1192, 1237, 1297, 1347, 1416, 1462, 1469, 1591, 1602, 2182, 3075, 3130, 3186, 3238, 3466
Zero-point energy: 272 kJ/mol
Entropy at 298.15 K (vibrations below 60 cm^-1 counted as 60): 403.9 J/(mol K)
Rotational constants (GHz): 1.834, 0.501, 0.423

C#CCc1nccc(C#C)n1, C9H6N2:

Frequencies (harmonic, cm-1): 19, 83, 129, 136, 206, 305, 338, 343, 390, 466, 483, 543, 606, 644, 657, 664, 666, 704, 752, 823, 862, 919, 955, 982, 1008, 1010, 1115, 1185, 1228, 1268, 1296, 1351, 1424, 1468, 1474, 1592, 1617, 2175, 2180, 3074, 3129, 3183, 3226, 3461, 3466
Zero-point energy: 321 kJ/mol
Entropy at 298.15 K (vibrations below 60 cm^-1 counted as 60): 408.5 J/(mol K)
Rotational constants (GHz): 2.047, 0.732, 0.595

C#CCc1nccc(C(N)=O)n1, C8H7N3O:

Frequencies (harmonic, cm-1): 15, 56, 90, 153, 183, 214, 307, 311, 340, 377, 396, 442, 505, 535, 616, 632, 648, 659, 668, 741, 790, 824, 890, 920, 951, 973, 1015, 1018, 1099, 1104, 1192, 1204, 1243, 1293, 1352, 1398, 1431, 1470, 1486, 1600, 1609, 1633, 1772, 2180, 3071, 3128, 3186, 3236, 3464, 3596, 3744
Zero-point energy: 369 kJ/mol
Entropy at 298.15 K (vibrations below 60 cm^-1 counted as 60): 431.5 J/(mol K)
Rotational constants (GHz): 1.618, 0.634, 0.497

C#CCc1nccc([C@@H]2CO2)n1, C9H8N2O:

Frequencies (harmonic, cm-1): 24, 50, 92, 139, 179, 213, 294, 319, 341, 391, 434, 478, 590, 619, 646, 658, 707, 759, 822, 859, 873, 897, 928, 954, 974, 1009, 1012, 1023, 1100, 1110, 1161, 1173, 1194, 1230, 1265, 1293, 1306, 1352, 1389, 1448, 1469, 1495, 1529, 1610, 1630, 2179, 3073, 3113, 3128, 3172, 3181, 3214, 3223, 3464
Zero-point energy: 399 kJ/mol
Entropy at 298.15 K (vibrations below 60 cm^-1 counted as 60): 427.2 J/(mol K)
Rotational constants (GHz): 1.904, 0.557, 0.481

C#CCc1nccc(Cc2ccccc2)n1, C14H12N2:

Frequencies (harmonic, cm-1): 13, 18, 30, 56, 87, 175, 204, 227, 252, 311, 332, 394, 410, 411, 451, 467, 537, 572, 625, 634, 641, 654, 705, 719, 747, 771, 822, 832, 862, 877, 913, 932, 947, 962, 991, 999, 1007, 1008, 1013, 1018, 1051, 1101, 1120, 1160, 1174, 1201, 1203, 1222, 1234, 1288, 1294, 1316, 1343, 1357, 1372, 1430, 1468, 1480, 1488, 1490, 1532, 1606, 1627, 1633, 1653, 2180, 3059, 3069, 3114, 3127, 3170, 3177, 3178, 3187, 3196, 3207, 3208, 3467
Zero-point energy: 585 kJ/mol
Entropy at 298.15 K (vibrations below 60 cm^-1 counted as 60): 490.7 J/(mol K)
Rotational constants (GHz): 0.875, 0.347, 0.276

C#CCc1nccc(O)n1, C7H6N2O:

Frequencies (harmonic, cm-1): 24, 85, 203, 227, 289, 320, 396, 459, 463, 548, 559, 610, 645, 657, 716, 776, 829, 850, 932, 960, 1004, 1008, 1020, 1105, 1200, 1211, 1255, 1318, 1348, 1387, 1455, 1470, 1500, 1628, 1655, 2180, 3072, 3129, 3187, 3236, 3466, 3775
Zero-point energy: 312 kJ/mol
Entropy at 298.15 K (vibrations below 60 cm^-1 counted as 60): 383.4 J/(mol K)
Rotational constants (GHz): 2.544, 0.935, 0.774